**Geometry (calculated, gas phase, Å, at the energy minimum)**

FC(F)(F)NCc1n[nH]c(C(F)(F)F)n1, C5H4F6N4

Rotational constants (GHz): 1.313, 0.287, 0.269

19
FC(F)(F)NCc1n[nH]c(C(F)(F)F)n1 C5H4F6N4
H -0.338 2.611 0.008
F 2.193 -2.933 1.354
N 0.834 -0.546 0.130
C 0.245 0.629 0.490
N -0.423 0.587 1.630
C 0.877 -2.784 1.257
H 1.364 2.267 -0.253
F -1.896 2.589 -1.918
H -0.661 -1.036 2.869
N 0.126 1.618 -1.770
C -1.212 1.467 -2.145
F -1.881 0.490 -1.489
H 0.666 0.833 -2.109
F 0.457 -3.506 0.228
C 0.360 1.860 -0.351
N -0.245 -0.691 2.021
C 0.496 -1.343 1.116
F 0.322 -3.283 2.370
F -1.284 1.172 -3.440

C1C[C@H](C2CC2)N=N1, C6H10N2

Rotational constants (GHz): 4.774, 1.523, 1.364

18
C1C[C@H](C2CC2)N=N1 C6H10N2
C 1.540 -0.086 0.472
H 2.487 1.857 0.854
H -0.134 0.550 1.712
C -0.896 -0.857 0.297
H -1.415 -2.027 -1.522
H -0.946 -0.294 -1.846
H -0.759 -1.768 0.863
C 2.087 1.263 0.031
N -0.160 1.464 -0.139
H -2.576 0.503 -0.163
C -1.308 -1.025 -1.137
H 2.018 -0.466 1.370
H 2.837 1.227 -0.755
C 0.063 0.237 0.681
H -3.082 -1.217 0.197
C -2.302 -0.540 -0.115
H 1.644 -0.826 -0.321
N 0.901 2.003 -0.480

C/C(=N/OC(=O)O)c1nc(F)ncc1C#N, C8H5FN4O3

Rotational constants (GHz): 0.862, 0.350, 0.324

21
C/C(=N/OC(=O)O)c1nc(F)ncc1C#N C8H5FN4O3
F -1.502 3.875 -0.598
N -0.357 -1.337 1.005
O 0.795 -0.705 1.496
H -2.490 -2.074 -0.022
C 1.483 -1.472 2.428
C -0.705 2.841 -0.734
N -1.186 1.698 -0.284
C 1.734 -0.365 -1.208
C -0.376 0.649 -0.407
C -0.919 -0.647 0.087
N 0.456 3.090 -1.307
O 0.947 -2.649 2.694
H -2.969 -0.393 -0.363
C -2.194 -1.145 -0.501
H 0.143 -2.739 2.157
H 2.206 2.195 -1.925
O 2.470 -1.024 2.906
N 2.412 -1.284 -1.395
C 1.248 2.033 -1.449
C 0.879 0.763 -1.011
H -2.073 -1.310 -1.572

C/C(=N\OC(=O)O)c1nc(F)ncc1C#N, C8H5FN4O3

Rotational constants (GHz): 1.152, 0.304, 0.241

21
C/C(=N\OC(=O)O)c1nc(F)ncc1C#N C8H5FN4O3
N 1.110 0.614 0.361
H 1.346 2.550 0.260
N -1.343 -1.825 -0.212
F -3.122 -3.100 -0.576
N -0.733 2.963 -0.697
O 2.218 2.867 0.547
O 2.421 0.588 0.800
C 1.389 -1.822 0.511
C -2.866 0.279 -0.964
O 4.102 1.936 1.301
H -3.493 1.105 -1.272
C -1.541 0.509 -0.592
H 1.520 -1.936 1.587
C -1.056 1.852 -0.636
N -3.417 -0.930 -0.964
C 0.630 -0.568 0.232
C 2.987 1.861 0.906
H 0.856 -2.684 0.128
C -0.785 -0.613 -0.206
C -2.604 -1.895 -0.585
H 2.380 -1.750 0.070